Computed conformers (isolated molecules, atoms numbered as in the SMILES, hydrogens last, from a machine-learned potential, ±0.004 eV)

CSC1(/C=C/C#N)CCC1:

conformer: shape, ΔE (eV)
- 1: C1-S2-C3-C4 66°; S2-C3-C4-C5 -111°, 0.000
- 2: C1-S2-C3-C4 67°; S2-C3-C4-C5 -112°, 0.034
- 3: C1-S2-C3-C4 -62°; S2-C3-C4-C5 -108°, 0.082
- 4: C1-S2-C3-C4 -167°; S2-C3-C4-C5 -113°, 0.128

CS[C@]1(/C=N/O)[C@H](C)CC[C@H]1[Si](C)(C)CB(O)O:

- 1: C1-S2-C3-C4 65°; S2-C3-C4-N5 -117°; C4-N5-O6-H23 179°; C10-C11-Si12-C13 -52°; C11-Si12-C15-B16 72°, 0.000
- 2: C1-S2-C3-C4 -67°; S2-C3-C4-N5 8°; C4-N5-O6-H23 179°; C10-C11-Si12-C13 -56°; C11-Si12-C15-B16 -136°; hydrogen bond O18-H···O6 1.96 Å, 0.055
- 3: C1-S2-C3-C4 68°; S2-C3-C4-N5 -115°; C4-N5-O6-H23 178°; C10-C11-Si12-C13 -176°; C11-Si12-C15-B16 -57°, 0.064
- 4: C1-S2-C3-C4 -75°; S2-C3-C4-N5 -125°; C4-N5-O6-H23 -178°; C10-C11-Si12-C13 63°; C11-Si12-C15-B16 55°, 0.067
- 5: C1-S2-C3-C4 67°; S2-C3-C4-N5 -114°; C4-N5-O6-H23 179°; C10-C11-Si12-C13 175°; C11-Si12-C15-B16 161°, 0.086

CS[C@]1(/C=N/O)C[C@H]2[C@@H](C)[C@H]2CCO1:

- 1: C1-S2-C3-C4 -55°; S2-C3-C4-N5 -102°; C4-N5-O6-H19 180°, 0.000
- 2: C1-S2-C3-C4 71°; S2-C3-C4-N5 -102°; C4-N5-O6-H19 178°, 0.026
- 3: C1-S2-C3-C4 -56°; S2-C3-C4-N5 -27°; C4-N5-O6-H19 -180°, 0.040
- 4: C1-S2-C3-C4 -68°; S2-C3-C4-N5 -125°; C4-N5-O6-H19 -179°, 0.144
- 5: C1-S2-C3-C4 66°; S2-C3-C4-N5 -112°; C4-N5-O6-H19 179°, 0.161

CS[C@]1(/C=N/O)CC[C@H](C(F)F)CN1:

- 1: C1-S2-C3-C4 69°; S2-C3-C4-N5 -104°; C4-N5-O6-H19 178°; C8-C9-C10-F11 61°; S2 on C3 axial; C4 on C3 equatorial; C10 on C9 equatorial, 0.000
- 2: C1-S2-C3-C4 -68°; S2-C3-C4-N5 125°; C4-N5-O6-H19 179°; C8-C9-C10-F11 60°; S2 on C3 axial; C4 on C3 equatorial; C10 on C9 equatorial, 0.011
- 3: C1-S2-C3-C4 -68°; S2-C3-C4-N5 125°; C4-N5-O6-H19 178°; C8-C9-C10-F11 -59°; S2 on C3 axial; C4 on C3 equatorial; C10 on C9 equatorial, 0.043
- 4: C1-S2-C3-C4 -74°; S2-C3-C4-N5 -111°; C4-N5-O6-H19 180°; C8-C9-C10-F11 178°; S2 on C3 axial; C4 on C3 equatorial; C10 on C9 equatorial, 0.072
- 5: C1-S2-C3-C4 -69°; S2-C3-C4-N5 -118°; C4-N5-O6-H19 -179°; C8-C9-C10-F11 60°; S2 on C3 axial; C4 on C3 equatorial; C10 on C9 equatorial, 0.074

CS[C@]1(/C=N/O)CC[C@@H](C(F)F)CN1:

- 1: C1-S2-C3-C4 -69°; S2-C3-C4-N5 106°; C4-N5-O6-H19 -179°; C8-C9-C10-F11 -60°; S2 on C3 equatorial; C4 on C3 axial; C10 on C9 equatorial, 0.000
- 2: C1-S2-C3-C4 174°; S2-C3-C4-N5 104°; C4-N5-O6-H19 179°; C8-C9-C10-F11 -61°; S2 on C3 equatorial; C4 on C3 axial; C10 on C9 equatorial, 0.002
- 3: C1-S2-C3-C4 174°; S2-C3-C4-N5 103°; C4-N5-O6-H19 -179°; C8-C9-C10-F11 58°; S2 on C3 equatorial; C4 on C3 axial; C10 on C9 equatorial, 0.020
- 4: C1-S2-C3-C4 74°; S2-C3-C4-N5 -106°; C4-N5-O6-H19 178°; C8-C9-C10-F11 -177°; S2 on C3 equatorial; C4 on C3 axial; C10 on C9 equatorial, 0.021

CS[C@]1(/C=N/O)COC[C@H](F)C1:

- 1: C1-S2-C3-C4 64°; S2-C3-C4-N5 -103°; C4-N5-O6-H17 177°; S2 on C3 equatorial; C4 on C3 axial; F11 on C10 equatorial, 0.000
- 2: C1-S2-C3-C4 53°; S2-C3-C4-N5 106°; C4-N5-O6-H17 -180°; S2 on C3 equatorial; C4 on C3 axial; F11 on C10 equatorial, 0.049
- 3: C1-S2-C3-C4 -72°; S2-C3-C4-N5 114°; C4-N5-O6-H17 -180°; S2 on C3 axial; C4 on C3 equatorial; F11 on C10 axial, 0.090
- 4: C1-S2-C3-C4 66°; S2-C3-C4-N5 -111°; C4-N5-O6-H17 179°; S2 on C3 axial; C4 on C3 equatorial; F11 on C10 axial, 0.094
- 5: C1-S2-C3-C4 -162°; S2-C3-C4-N5 -99°; C4-N5-O6-H17 179°; S2 on C3 equatorial; C4 on C3 axial; F11 on C10 equatorial, 0.110